Calculated positions (Å) and forces (eV/Å, ±0.009), a distorted molecule. Atoms in the order of the SMILES, hydrogens last

# O=C[C@@H]([SiH3])/C=C\CO

Energy above the relaxed shape: 7.957 eV

atom x y z Fx Fy Fz
O1 -1.497 1.411 -1.274 -0.770 6.167 1.753
C2 -1.435 0.266 -1.409 1.489 -2.519 -1.964
C3 -0.941 -0.721 -0.537 0.782 -4.479 2.694
Si4 0.992 -1.257 -0.899 -4.818 -1.542 -6.344
C5 -1.041 -0.612 0.952 21.977 17.051 -10.007
C6 -0.134 0.294 1.800 -6.143 -6.657 -8.149
C7 0.869 0.945 1.139 7.729 4.538 8.155
O8 1.092 1.106 -0.164 -0.141 -0.417 -0.654
H9 -1.483 -0.065 -2.404 -0.812 -1.260 -1.936
H10 -1.577 -1.634 -0.740 0.934 0.561 -0.319
H11 1.824 -1.365 0.106 2.505 -0.109 3.359
H12 1.391 -0.558 -2.145 0.302 0.229 0.459
H13 0.823 -2.742 -1.704 0.232 1.663 1.603
H14 -1.600 -1.002 1.342 -18.827 -13.062 13.004
H15 -0.546 0.284 2.692 -0.564 0.773 4.683
H16 0.968 2.109 1.817 -0.408 -2.443 -2.089
H17 1.973 0.605 1.782 -2.513 0.428 -2.109
H18 0.456 1.799 -0.226 -0.956 1.077 -2.138

Bond to hydrogen, length, relaxed length, force on H away from its neighbour:
C2–H9 1.050 1.103 2.270
C3–H10 1.131 1.092 -0.921
Si4–H11 1.309 1.467 4.180
Si4–H12 1.483 1.471 -0.196
Si4–H13 1.698 1.481 -2.238
C5–H14 0.785 1.083 26.347
C6–H15 0.983 1.084 4.480
C7–H16 1.351 1.095 -3.184
C7–H17 1.322 1.091 -3.234
O8–H18 0.943 0.968 1.577